**Calculated dissociation curves (isolated molecules, molecules kept rigid in the shapes that they have in contact, zero with the same shapes far apart, from a machine-learned potential, ±0.004 eV)**

BCC=C and chlorobenzene (Clc1ccccc1), B···Cl:

distance (Å),interaction energy (eV)
3.56,-0.078
3.76,-0.140
3.96,-0.155
4.16,-0.146
4.36,-0.128
4.66,-0.099
4.96,-0.073
5.46,-0.044
5.96,-0.026
6.96,-0.010
7.96,-0.005
9.96,-0.001

CSC=O and formaldehyde (C=O), O···C:

distance (Å),interaction energy (eV)
2.31,-0.077
2.51,-0.177
2.71,-0.199
2.91,-0.188
3.11,-0.164
3.41,-0.126
3.71,-0.094
4.21,-0.059
4.71,-0.039
5.71,-0.018
6.71,-0.010
8.71,-0.004

methanol (CO) and acetone (CC(C)=O), H···O:

distance (Å),interaction energy (eV)
1.50,-0.097
1.70,-0.269
1.90,-0.305
2.10,-0.286
2.30,-0.248
2.60,-0.189
2.90,-0.140
3.40,-0.085
3.90,-0.054
4.90,-0.026
5.90,-0.014
7.90,-0.006

methylamine (CN) and pyridine (c1ccncc1), N···N:

distance (Å),interaction energy (eV)
2.72,-0.078
2.92,-0.182
3.12,-0.206
3.32,-0.194
3.52,-0.168
3.82,-0.128
4.12,-0.094
4.62,-0.056
5.12,-0.034
6.12,-0.014
7.12,-0.007
9.12,-0.003

FC=C=CCCl and phenol (Oc1ccccc1), C···C:

distance (Å),interaction energy (eV)
3.09,-0.219
3.29,-0.307
3.49,-0.329
3.69,-0.316
3.89,-0.287
4.19,-0.235
4.49,-0.186
4.99,-0.120
5.49,-0.076
6.49,-0.032
7.49,-0.014
9.49,-0.004

OCP and hydrogen cyanide (C#N), O···H:

distance (Å),interaction energy (eV)
1.62,-0.085
1.82,-0.207
2.02,-0.233
2.22,-0.219
2.42,-0.192
2.72,-0.149
3.02,-0.113
3.52,-0.073
4.02,-0.049
5.02,-0.025
6.02,-0.014
8.02,-0.006